**Conformers (calculated, gas phase, atoms numbered as in the SMILES, hydrogens last, ±0.4 kJ/mol)**

CC(=O)[C@]1(NC(=O)[C@@H](C)/C=N\c2cccc(N)c2)C[C@H](P(C)C)C1:

conformer  shape                                                                                        relative energy (kJ/mol)
1          C1-C2-C4-N5 171°; C2-C4-N5-C6 -175°; C4-N5-C6-O7 -8°; N5-C6-C8-C9 128°; C6-C8-C10-N11 76°    0.00
2          C1-C2-C4-N5 -171°; C2-C4-N5-C6 -176°; C4-N5-C6-O7 -3°; N5-C6-C8-C9 149°; C6-C8-C10-N11 115°  3.58
3          C1-C2-C4-N5 24°; C2-C4-N5-C6 67°; C4-N5-C6-O7 -6°; N5-C6-C8-C9 159°; C6-C8-C10-N11 94°       8.13
4          C1-C2-C4-N5 146°; C2-C4-N5-C6 -66°; C4-N5-C6-O7 1°; N5-C6-C8-C9 -152°; C6-C8-C10-N11 91°     16.53

CC(=O)[C@@]1(NC(=O)Nc2ccco2)CSC[C@@H]1Cl:

conformer  shape                                                                                                                     relative energy (kJ/mol)
1          C1-C2-C4-N5 -123°; C2-C4-N5-C6 56°; C4-N5-C6-O7 -6°; N5-C6-N8-C9 -14°; C6-N8-C9-C10 79°                                   0.00
2          C1-C2-C4-N5 35°; C2-C4-N5-C6 61°; C4-N5-C6-O7 -17°; N5-C6-N8-C9 -21°; C6-N8-C9-C10 92°                                    2.89
3          C1-C2-C4-N5 -176°; C2-C4-N5-C6 -179°; C4-N5-C6-O7 -8°; N5-C6-N8-C9 177°; C6-N8-C9-C10 1°; hydrogen bond N5-H···O3 2.03 Å  4.03
4          C1-C2-C4-N5 34°; C2-C4-N5-C6 63°; C4-N5-C6-O7 -15°; N5-C6-N8-C9 176°; C6-N8-C9-C10 5°                                     7.78
5          C1-C2-C4-N5 -162°; C2-C4-N5-C6 58°; C4-N5-C6-O7 14°; N5-C6-N8-C9 -178°; C6-N8-C9-C10 -5°                                  8.00

CC(=O)[C@@]1(NC(=O)Nc2ccco2)CSC[C@H]1Cl:

conformer  shape                                                                                                                      relative energy (kJ/mol)
1          C1-C2-C4-N5 178°; C2-C4-N5-C6 177°; C4-N5-C6-O7 -1°; N5-C6-N8-C9 -18°; C6-N8-C9-C10 -113°; hydrogen bond N5-H···O3 2.00 Å  0.00
2          C1-C2-C4-N5 16°; C2-C4-N5-C6 63°; C4-N5-C6-O7 9°; N5-C6-N8-C9 -13°; C6-N8-C9-C10 90°                                       2.60
3          C1-C2-C4-N5 15°; C2-C4-N5-C6 64°; C4-N5-C6-O7 7°; N5-C6-N8-C9 -15°; C6-N8-C9-C10 -118°                                     2.82
4          C1-C2-C4-N5 180°; C2-C4-N5-C6 179°; C4-N5-C6-O7 -2°; N5-C6-N8-C9 3°; C6-N8-C9-C10 174°                                     4.54
5          C1-C2-C4-N5 16°; C2-C4-N5-C6 63°; C4-N5-C6-O7 9°; N5-C6-N8-C9 -177°; C6-N8-C9-C10 1°                                       8.80

CC(=O)[C@@]1(NC(=O)Nc2cnnc(C)c2)CCN[C@H]2N[C@]21Cl:

conformer  shape                                                                                                                        relative energy (kJ/mol)
1          C1-C2-C4-N5 -177°; C2-C4-N5-C6 -173°; C4-N5-C6-O7 -10°; N5-C6-N8-C9 179°; C6-N8-C9-C10 177°; hydrogen bond N5-H···O3 2.01 Å  0.00
2          C1-C2-C4-N5 -159°; C2-C4-N5-C6 55°; C4-N5-C6-O7 16°; N5-C6-N8-C9 180°; C6-N8-C9-C10 175°                                     8.63
3          C1-C2-C4-N5 -167°; C2-C4-N5-C6 -171°; C4-N5-C6-O7 -9°; N5-C6-N8-C9 3°; C6-N8-C9-C10 35°; hydrogen bond N5-H···O3 2.03 Å      11.74
4          C1-C2-C4-N5 -159°; C2-C4-N5-C6 -169°; C4-N5-C6-O7 -10°; N5-C6-N8-C9 -179°; C6-N8-C9-C10 9°; hydrogen bond N5-H···O3 2.00 Å   14.53
5          C1-C2-C4-N5 -144°; C2-C4-N5-C6 56°; C4-N5-C6-O7 11°; N5-C6-N8-C9 -5°; C6-N8-C9-C10 158°                                      19.54

CC(=O)[C@@]1(NC(=O)c2ccc3cnccc3c2)NCCCO1:

conformer  shape                                                                                                                                        relative energy (kJ/mol)
1          C1-C2-C4-N5 116°; C2-C4-N5-C6 -39°; C4-N5-C6-O7 0°; N5-C6-C8-C9 -158°                                                                        0.00
2          C1-C2-C4-N5 -166°; C2-C4-N5-C6 62°; C4-N5-C6-O7 15°; N5-C6-C8-C9 -22°; hydrogen bond N18-H···O7 2.22 Å                                       4.97
3          C1-C2-C4-N5 -82°; C2-C4-N5-C6 166°; C4-N5-C6-O7 -15°; N5-C6-C8-C9 18°; C2 on C4 axial; N5 on C4 equatorial; hydrogen bond N18-H···O7 1.98 Å  5.30
4          C1-C2-C4-N5 -162°; C2-C4-N5-C6 178°; C4-N5-C6-O7 -10°; N5-C6-C8-C9 -158°; hydrogen bond N5-H···O3 2.04 Å; hydrogen bond N18-H···O7 2.07 Å    6.18
5          C1-C2-C4-N5 43°; C2-C4-N5-C6 49°; C4-N5-C6-O7 -4°; N5-C6-C8-C9 -155°; C2 on C4 axial; N5 on C4 equatorial                                    8.07

CC(=O)[C@@]1(NC(=O)c2nnn[nH]2)CO[C@@H](S)[C@](F)(S(C)(=O)=O)C1:

conformer  shape                                                                                                                                                                                                                                                        relative energy (kJ/mol)
1          C1-C2-C4-N5 30°; C2-C4-N5-C6 58°; C4-N5-C6-O7 -7°; N5-C6-C8-N9 4°; O14-C15-S16-H32 79°; C2 on C4 equatorial; N5 on C4 axial; S16 on C15 axial; F18 on C17 equatorial; S19 on C17 axial; hydrogen bond N5-H···O22 1.85 Å                                      0.00
2          C1-C2-C4-N5 38°; C2-C4-N5-C6 56°; C4-N5-C6-O7 -6°; N5-C6-C8-N9 -1°; O14-C15-S16-H32 -71°                                                                                                                                                                     2.95
3          C1-C2-C4-N5 8°; C2-C4-N5-C6 72°; C4-N5-C6-O7 -12°; N5-C6-C8-N9 138°; O14-C15-S16-H32 80°; C2 on C4 equatorial; N5 on C4 axial; S16 on C15 axial; F18 on C17 equatorial; S19 on C17 axial; hydrogen bond N5-H···O21 2.12 Å; hydrogen bond N12-H···O22 1.95 Å  7.97
4          C1-C2-C4-N5 -174°; C2-C4-N5-C6 -179°; C4-N5-C6-O7 -1°; N5-C6-C8-N9 0°; O14-C15-S16-H32 81°; C2 on C4 axial; N5 on C4 equatorial; S16 on C15 equatorial; F18 on C17 axial; S19 on C17 equatorial                                                              10.24